Distorted molecules, calculated positions (pm), relaxed positions (pm), forces (nN, ±0.014) and work on the way back, half of force times distance (zJ). Atoms in the order of the SMILES, hydrogens last

# C=C(/C=C/c1ccncc1)COC

{"atoms": ["C", "C", "C", "C", "C", "C", "C", "N", "C", "C", "C", "O", "C", "H", "H", "H", "H", "H", "H", "H", "H", "H", "H", "H", "H", "H"],
 "positions": [[-254.3, -92.6, -186.0], [-134.7, -46.2, -155.9], [-102.0, 11.1, -18.2], [21.4, 56.9, 16.3], [49.8, 100.7, 146.9], [187.1, 134.1, 177.8], [219.7, 186.9, 311.0], [130.0, 206.5, 404.0], [-3.4, 177.9, 371.1], [-48.1, 129.8, 240.7], [-23.3, -38.8, -266.7], [90.2, -121.2, -232.7], [62.6, -257.8, -218.7], [-280.7, -122.9, -282.4], [-332.2, -84.4, -110.0], [-185.0, 14.6, 50.8], [106.9, 44.4, -53.7], [266.9, 114.3, 111.4], [319.4, 203.7, 331.7], [-70.5, 200.6, 448.0], [-146.7, 112.4, 233.7], [-61.1, -85.5, -357.5], [4.0, 59.2, -277.0], [-0.5, -275.6, -135.7], [15.4, -299.9, -310.9], [154.8, -303.0, -194.2]],
 "relaxed_positions": [[-254.2, -89.6, -186.0], [-130.8, -44.8, -158.0], [-99.6, 6.9, -25.4], [20.9, 51.9, 13.3], [52.9, 104.7, 146.1], [185.7, 132.7, 178.4], [217.0, 181.6, 304.6], [126.5, 204.8, 399.8], [-0.9, 178.4, 368.3], [-42.2, 129.5, 245.5], [-24.3, -44.7, -264.9], [91.5, -118.7, -231.2], [64.7, -256.5, -216.2], [-278.9, -128.5, -283.8], [-332.8, -87.1, -111.8], [-182.2, 7.1, 44.9], [103.7, 46.9, -56.3], [264.1, 116.2, 105.8], [319.8, 203.2, 330.4], [-73.7, 198.0, 446.0], [-147.4, 111.9, 228.2], [-67.5, -82.8, -358.0], [10.4, 57.2, -282.4], [-3.1, -275.6, -132.8], [20.6, -297.9, -307.5], [159.8, -305.2, -197.2]],
 "forces": [[-1.608, 0.986, 2.639], [3.945, 2.091, 0.689], [0.729, -0.89, -3.495], [-1.206, -2.773, -3.33], [4.378, 2.923, 1.663], [-3.112, 0.745, 4.75], [-3.526, -2.931, -5.773], [-4.289, -0.396, 0.228], [3.841, -0.523, -4.503], [6.843, 2.267, 6.743], [-2.381, -6.901, 2.996], [0.403, 2.357, -0.028], [-1.111, 0.81, -1.838], [-0.481, -0.943, -1.984], [0.073, -0.493, -0.498], [-0.053, -0.055, 0.169], [-1.315, 0.294, 0.792], [0.767, -0.206, -1.226], [3.025, 0.847, 0.983], [-1.609, 0.217, 1.397], [-5.11, -0.912, -1.111], [-0.715, 0.904, -0.419], [1.866, 3.678, -0.778], [-1.687, -0.323, 1.374], [0.704, 0.234, 0.902], [1.631, -1.006, -0.341]],
 "work": [[1.0], [8.0], [15.0], [12.0], [12.0], [3.0], [31.0], [7.0], [11.0], [36.0], [24.0], [3.0], [-3.0], [4.0], [1.0], [0.0], [1.0], [2.0], [0.0], [1.0], [5.0], [4.0], [4.0], [4.0], [4.0], [6.0]]}

Sum of the work: 197 zJ. Energy above the relaxed shape: 201 zJ

# C#C[C@@H]1CCC=C[C@@H]1C#N

{"atoms": ["C", "C", "C", "C", "C", "C", "C", "C", "C", "N", "H", "H", "H", "H", "H", "H", "H", "H", "H"],
 "positions": [[137.8, 282.0, -111.0], [91.4, 192.8, -55.2], [34.0, 80.5, 19.6], [115.0, -48.6, 7.2], [64.3, -153.6, 104.6], [-86.7, -165.6, 97.1], [-163.6, -73.6, 43.4], [-110.3, 50.2, -26.1], [-120.9, 35.6, -173.0], [-127.9, 23.4, -286.4], [178.2, 362.4, -167.9], [28.6, 106.6, 128.3], [217.2, -24.3, 33.4], [111.2, -78.0, -98.4], [108.9, -250.1, 77.1], [91.1, -135.1, 208.1], [-130.7, -247.4, 145.2], [-270.6, -87.8, 38.8], [-173.9, 134.9, 4.1]],
 "relaxed_positions": [[138.9, 283.6, -112.9], [91.2, 192.2, -50.7], [33.0, 79.5, 21.7], [117.0, -47.8, 9.0], [63.6, -155.1, 103.0], [-86.2, -164.4, 99.5], [-165.0, -73.9, 41.7], [-111.4, 51.0, -24.3], [-119.3, 37.3, -170.5], [-125.8, 23.3, -285.1], [180.7, 364.1, -168.1], [26.3, 106.1, 127.6], [221.1, -25.4, 31.2], [112.3, -82.0, -94.5], [106.3, -252.1, 77.1], [95.5, -134.7, 205.7], [-131.9, -250.2, 147.3], [-272.2, -87.6, 39.8], [-174.1, 136.2, 2.7]],
 "forces": [[4.132, 8.074, -5.399], [-4.124, -8.269, 5.605], [-0.437, 0.055, 0.66], [0.605, 1.112, 0.499], [-1.256, -1.161, -1.504], [2.608, 0.834, 0.371], [-0.951, 0.986, -1.545], [-0.633, 0.482, 0.544], [0.312, 0.477, 3.31], [-0.195, -0.335, -2.615], [-0.036, -0.126, 0.196], [-0.049, -0.088, -1.267], [0.553, -0.083, -0.35], [0.088, -0.523, 0.517], [-0.161, 0.205, 0.294], [0.421, 0.416, 0.129], [-0.972, -1.833, 0.917], [-0.149, 0.054, 0.107], [0.246, -0.278, -0.469]],
 "work": [[14.0], [16.0], [1.0], [1.0], [3.0], [2.0], [2.0], [1.0], [5.0], [-2.0], [0.0], [1.0], [2.0], [2.0], [0.0], [1.0], [4.0], [0.0], [0.0]]}

Sum of the work: 51 zJ. Energy above the relaxed shape: 50 zJ